Bond strengths of COC(=O)c1cc(C(C)C)ccn1, calculated (gas phase, 298.15 K, machine-learned potential, ±0.6 kcal/mol)

bond: radicals formed | bond dissociation enthalpy (kcal/mol)
C-O: methyl radical, [CH3] + CC(C)c1ccnc(C([O])=O)c1 | 87.2
C-O: methoxy radical, C[O] + CC(C)c1ccnc([C]=O)c1 | 100.4
C-C: CO[C]=O + CC(C)c1c[c]ncc1 | 100.4
C-C: COC(=O)c1c[c]ccn1 + isopropyl radical, C[CH]C | 101.6
C-C: C[CH]c1ccnc(C(=O)OC)c1 + methyl radical, [CH3] | 77.3
C-H: [CH2]OC(=O)c1cc(C(C)C)ccn1 + hydrogen atom, [H] | 99.0
C-H: COC(=O)c1[c]c(C(C)C)ccn1 + hydrogen atom, [H] | 114.1
C-H: COC(=O)c1cc([C](C)C)ccn1 + hydrogen atom, [H] | 86.8
C-H: [CH2]C(C)c1ccnc(C(=O)OC)c1 + hydrogen atom, [H] | 101.8
C-H: COC(=O)c1cc(C(C)C)[c]cn1 + hydrogen atom, [H] | 113.0
C-H: COC(=O)c1cc(C(C)C)c[c]n1 + hydrogen atom, [H] | 107.3